## Computed vibrations of CN(CCO)[C@H]1CC[C@@](O)([N+](=O)[O-])[C@H]1N, C8H17N3O4 (isolated molecules, harmonic)

Frequencies (harmonic, cm-1): 34, 41, 55, 108, 119, 130, 154, 210, 236, 251, 274, 286, 316, 321, 361, 377, 377, 408, 421, 438, 470, 483, 517, 589, 614, 678, 742, 781, 809, 833, 844, 873, 900, 911, 963, 992, 1007, 1021, 1066, 1081, 1094, 1110, 1114, 1133, 1160, 1165, 1198, 1216, 1230, 1248, 1259, 1286, 1308, 1310, 1322, 1357, 1362, 1370, 1388, 1400, 1406, 1414, 1431, 1445, 1462, 1480, 1494, 1506, 1509, 1513, 1533, 1597, 1635, 2962, 2969, 2978, 3016, 3053, 3073, 3088, 3096, 3099, 3122, 3125, 3141, 3148, 3527, 3626, 3764, 3803
Zero-point energy: 718.6 kJ/mol
Entropy at 298.15 K (vibrations below 60 cm^-1 counted as 60): 514.4 J/(mol K)
Rotational constants (GHz): 1.378, 0.316, 0.308